Bond strengths, calculated (isolated molecules, 298.15 K, some bonds left out, ±2 kJ/mol)

CC(=O)CCC(S)CN:

| bond | radicals formed | bond dissociation enthalpy (kJ/mol) |
| --- | --- | --- |
| C-S | CC(=O)CC[CH]CN + [SH] | 318 |
| C-C | CC(=O)CC[CH]S + [CH2]N | 327 |
| C-C | [CH2]CC(C)=O + NC[CH]S | 351 |
| C-C | [CH2]C(C)=O + [CH2]C(S)CN | 352 |
| C-C | C[C]=O + [CH2]CC(S)CN | 355 |
| C-C | [CH3] + NCC(S)CC[C]=O | 357 |
| C-N | [CH2]C(S)CCC(C)=O + [NH2] | 360 |
| S-H | CC(=O)CCC([S])CN + [H] | 366 |
| C-H | CC(=O)CC[C](S)CN + [H] | 384 |
| C-H | CC(=O)[CH]CC(S)CN + [H] | 387 |
| C-H | CC(=O)CCC(S)[CH]N + [H] | 388 |
| C-H | [CH2]C(=O)CCC(S)CN + [H] | 404 |
| C-H | CC(=O)C[CH]C(S)CN + [H] | 413 |
| N-H | CC(=O)CCC(S)C[NH] + [H] | 420 |

NC(=O)Cc1ccco1:

| bond | radicals formed | bond dissociation enthalpy (kJ/mol) |
| --- | --- | --- |
| C-C | N[C]=O + [CH2]c1ccco1 | 302 |
| C-H | NC(=O)[CH]c1ccco1 + [H] | 340 |
| C-N | [NH2] + O=[C]Cc1ccco1 | 421 |
| C-C | [CH2]C(N)=O + [c]1ccco1 | 456 |
| N-H | [NH]C(=O)Cc1ccco1 + [H] | 477 |
| C-H | NC(=O)Cc1c[c]co1 + [H] | 502 |
| C-H | NC(=O)Cc1cc[c]o1 + [H] | 503 |
| C-H | NC(=O)Cc1[c]cco1 + [H] | 504 |

C=CCC(C)CO:

| bond | radicals formed | bond dissociation enthalpy (kJ/mol) |
| --- | --- | --- |
| C-C | [CH2]C=C + C[CH]CO | 311 |
| C-H | C=C[CH]C(C)CO + [H] | 360 |
| C-C | C=CC[CH]C + [CH2]O | 360 |
| C-C | C=CC[CH]CO + [CH3] | 374 |
| C-H | C=CCC(C)[CH]O + [H] | 396 |
| C-O | [CH2]C(C)CC=C + [OH] | 397 |
| C-H | C=CC[C](C)CO + [H] | 408 |
| C-C | [CH]=C + [CH2]C(C)CO | 422 |
| C-H | [CH2]C(CO)CC=C + [H] | 425 |
| O-H | C=CCC(C)C[O] + [H] | 439 |
| C-H | C=[C]CC(C)CO + [H] | 451 |
| C-H | [CH]=CCC(C)CO + [H] | 465 |

CC1(C2CC2)OCCO1:

| bond | radicals formed | bond dissociation enthalpy (kJ/mol) |
| --- | --- | --- |
| C-C | [CH3] + C1CO[C](C2CC2)O1 | 362 |
| C-C | C[C]1OCCO1 + [CH]1CC1 | 398 |
| C-H | CC1(C2CC2)O[CH]CO1 + [H] | 399 |
| C-H | [CH2]C1(C2CC2)OCCO1 + [H] | 434 |
| C-H | CC1([C]2CC2)OCCO1 + [H] | 452 |
| C-H | CC1(C2[CH]C2)OCCO1 + [H] | 455 |

CN(C)CN(C)[N+](=O)[O-]:

| bond | radicals formed | bond dissociation enthalpy (kJ/mol) |
| --- | --- | --- |
| N-N | C[N]CN(C)C + O=[N+][O-] | 197 |
| C-N | C[N]C + [CH2]N(C)[N+](=O)[O-] | 311 |
| C-N | [CH3] + C[N]CN(C)[N+](=O)[O-] | 330 |
| C-N | [CH2]N(C)C + C[N][N+](=O)[O-] | 330 |
| C-N | CN(C)C[N][N+](=O)[O-] + [CH3] | 351 |
| C-H | CN(C)[CH]N(C)[N+](=O)[O-] + [H] | 387 |
| C-H | [CH2]N(C)CN(C)[N+](=O)[O-] + [H] | 392 |
| C-H | [CH2]N(CN(C)C)[N+](=O)[O-] + [H] | 395 |

OCn1cccn1:

| bond | radicals formed | bond dissociation enthalpy (kJ/mol) |
| --- | --- | --- |
| C-O | [OH] + [CH2]n1cccn1 | 382 |
| C-H | O[CH]n1cccn1 + [H] | 384 |
| C-N | [CH2]O + C1=C[N]N=C1 | 402 |
| O-H | [O]Cn1cccn1 + [H] | 448 |
| C-H | OCn1cc[c]n1 + [H] | 491 |
| C-H | OCn1[c]ccn1 + [H] | 501 |
| C-H | OCn1c[c]cn1 + [H] | 504 |

O=Cn1cnnc1NO:

| bond | radicals formed | bond dissociation enthalpy (kJ/mol) |
| --- | --- | --- |
| N-O | [NH]c1nncn1C=O + [OH] | 194 |
| C-N | [CH]=O + ONC1=NN=C[N]1 | 306 |
| O-H | [O]Nc1nncn1C=O + [H] | 316 |
| N-H | O=Cn1cnnc1[N]O + [H] | 322 |
| C-N | O=Cn1[c]nnc1 + [NH]O | 385 |
| C-H | O=[C]n1cnnc1NO + [H] | 402 |
| C-H | O=Cn1[c]nnc1NO + [H] | 492 |

CN=C(C)S(C)=O:

| bond | radicals formed | bond dissociation enthalpy (kJ/mol) |
| --- | --- | --- |
| C-S | C[C]=NC + C[S]=O | 204 |
| C-S | CN=C(C)[S]=O + [CH3] | 213 |
| C-H | [CH2]N=C(C)S(C)=O + [H] | 362 |
| C-C | CN=[C]S(C)=O + [CH3] | 368 |
| C-H | [CH2]C(=NC)S(C)=O + [H] | 379 |
| C-H | [CH2]S(=O)C(C)=NC + [H] | 422 |